Computed enthalpies of isomers (isolated molecules, 298.15 K, ±1.4 kJ/mol)

**C4H7NO2S**

isomer: enthalpy above the lowest of these (kJ/mol)
- CS(=O)(=O)C1=C[C@@H]1N: 377.3
- CS/C(CC=O)=N/O: 267.8
- C#CCCS(N)(=O)=O: 253.0
- CC(=O)O[C@@H]1C[N@@]1S: 220.7
- O=C1C[C@@H](S)CN1O: 199.4
- COC[C@@](O)(S)C#N: 196.6
- COC(=O)[C@@H]1N[C@H]1S: 179.1
- C[S@@](=O)/C=C/C(N)=O: 157.1
- O=C(O)C/C=N/CS: 93.2
- N[C@@H]1C[C@@H](S)OC1=O: 66.9
- N[C@@H]1C[C@H](S)C(=O)O1: 43.4
- NC(=S)CCC(=O)O: 0.0

**C17H14ClF2NO**

- C#CC[C@@H](C)c1ccc2cc(/C=N\O)cc(C(F)F)c2c1Cl: 11.3
- C#CC[C@@H](C)c1ccc2cc(/C=N/O)cc(C(F)F)c2c1Cl: 0.0